# Conformers (calculated, gas phase, atoms numbered as in the SMILES, hydrogens last, machine-learned potential, ±0.1 kcal/mol)

## CC#C[C@@H]1N[C@@H]1CC#N

conformer: shape; ΔE (kcal/mol)
- 1: N5-C6-C7-C8 -159°; 0.00
- 2: N5-C6-C7-C8 86°; 0.24
- 3: N5-C6-C7-C8 75°; 0.72

## CC#C[C@@H]1N[C@H]1CC#N

- 1: N5-C6-C7-C8 157°; 0.00
- 2: N5-C6-C7-C8 -85°; 0.20
- 3: N5-C6-C7-C8 40°; 1.55
- 4: N5-C6-C7-C8 161°; 3.01
- 5: N5-C6-C7-C8 -76°; 3.08

## C[C@@H](C=O)OCCc1ccncc1O[C@@H]1CSN[C@@H]1C

conformer: shape | ΔE (kcal/mol)
- 1: C1-C2-C3-O4 -102°; C1-C2-O5-C6 167°; C2-O5-C6-C7 176°; O5-C6-C7-C8 180°; C6-C7-C8-C9 -99° | 0.00
- 2: C1-C2-C3-O4 -50°; C1-C2-O5-C6 84°; C2-O5-C6-C7 76°; O5-C6-C7-C8 52°; C6-C7-C8-C9 78° | 2.41
- 3: C1-C2-C3-O4 117°; C1-C2-O5-C6 169°; C2-O5-C6-C7 -180°; O5-C6-C7-C8 -171°; C6-C7-C8-C9 -103° | 2.82
- 4: C1-C2-C3-O4 -95°; C1-C2-O5-C6 172°; C2-O5-C6-C7 161°; O5-C6-C7-C8 -63°; C6-C7-C8-C9 104° | 2.86
- 5: C1-C2-C3-O4 -90°; C1-C2-O5-C6 169°; C2-O5-C6-C7 179°; O5-C6-C7-C8 68°; C6-C7-C8-C9 -1° | 4.57

## C[C@@H](C=O)OCCc1ccncc1O[C@H]1CSN[C@@H]1C

- 1: C1-C2-C3-O4 119°; C1-C2-O5-C6 164°; C2-O5-C6-C7 174°; O5-C6-C7-C8 173°; C6-C7-C8-C9 101° | 0.00
- 2: C1-C2-C3-O4 -42°; C1-C2-O5-C6 75°; C2-O5-C6-C7 180°; O5-C6-C7-C8 171°; C6-C7-C8-C9 108° | 0.01
- 3: C1-C2-C3-O4 -41°; C1-C2-O5-C6 70°; C2-O5-C6-C7 175°; O5-C6-C7-C8 175°; C6-C7-C8-C9 101° | 0.91
- 4: C1-C2-C3-O4 -75°; C1-C2-O5-C6 165°; C2-O5-C6-C7 153°; O5-C6-C7-C8 -65°; C6-C7-C8-C9 103° | 1.25
- 5: C1-C2-C3-O4 119°; C1-C2-O5-C6 167°; C2-O5-C6-C7 -78°; O5-C6-C7-C8 170°; C6-C7-C8-C9 109° | 1.84

## OB(O)[C@@H]1N[C@@H]1C1CCC1

- 1: H11-O1-B2-O3 -1°; O1-B2-O3-H12 177°; O1-B2-C4-N5 180°; N5-C6-C7-C8 91°; hydrogen bond O3-H···N5 2.21 Å | 0.00
- 2: H11-O1-B2-O3 179°; O1-B2-O3-H12 178°; O1-B2-C4-N5 178°; N5-C6-C7-C8 -163°; hydrogen bond O3-H···N5 2.20 Å | 2.18
- 3: H11-O1-B2-O3 174°; O1-B2-O3-H12 -1°; O1-B2-C4-N5 -3°; N5-C6-C7-C8 85° | 5.45
- 4: H11-O1-B2-O3 173°; O1-B2-O3-H12 177°; O1-B2-C4-N5 -15°; N5-C6-C7-C8 -166° | 6.97

## OB(O)[C@@H]1N[C@H]1C1CCC1

- 1: H11-O1-B2-O3 -1°; O1-B2-O3-H12 175°; O1-B2-C4-N5 -176°; N5-C6-C7-C8 167°; hydrogen bond O3-H···N5 2.18 Å | 0.00
- 2: H11-O1-B2-O3 -180°; O1-B2-O3-H12 -1°; O1-B2-C4-N5 -159°; N5-C6-C7-C8 161° | 1.88
- 3: H11-O1-B2-O3 -1°; O1-B2-O3-H12 180°; O1-B2-C4-N5 21°; N5-C6-C7-C8 23° | 2.17